## Calculated geometry and vibrations of CSCOC(=O)c1cccc(C)c1, C10H12O2S (gas phase, Å, at the energy minimum)

Vibrational wavenumbers, cm⁻¹: 18, 20, 33, 64, 86, 140, 165, 183, 214, 236, 279, 337, 387, 418, 437, 496, 511, 544, 678, 694, 713, 754, 773, 785, 825, 871, 922, 933, 952, 980, 985, 1003, 1018, 1020, 1044, 1068, 1118, 1125, 1188, 1220, 1301, 1303, 1318, 1342, 1359, 1375, 1419, 1456, 1466, 1473, 1486, 1497, 1506, 1525, 1635, 1659, 1773, 3042, 3057, 3094, 3109, 3131, 3152, 3157, 3166, 3175, 3192, 3198, 3225
Zero-point energy: 5.445 eV
Entropy at 298.15 K (vibrations below 60 cm^-1 counted as 60): 491.1 J/(mol K)
Rotational constants (GHz): 1.707, 0.323, 0.295

25
CSCOC(=O)c1cccc(C)c1
C 0.013 4.000 -0.964
S -0.494 4.212 0.753
C -1.633 2.848 0.946
O -0.990 1.582 1.149
C -0.856 0.800 0.060
O -1.259 1.103 -1.037
C -0.154 -0.472 0.370
C 0.340 -0.753 1.643
C 0.999 -1.955 1.862
C 1.162 -2.865 0.823
C 0.670 -2.596 -0.454
C 0.825 -3.588 -1.572
C 0.012 -1.387 -0.667
H 0.589 4.886 -1.221
H 0.634 3.119 -1.088
H -0.856 3.931 -1.613
H -2.299 2.782 0.091
H -2.190 3.042 1.858
H 0.214 -0.037 2.440
H 1.391 -2.183 2.843
H 1.682 -3.797 1.004
H -0.082 -4.182 -1.690
H 1.648 -4.273 -1.377
H 1.014 -3.084 -2.517
H -0.378 -1.135 -1.644